## Conformers (calculated, gas phase, atoms numbered as in the SMILES, hydrogens last, ±0.4 kJ/mol)

### O=C(/C=C\F)OCc1ccc(C(F)(F)F)cc1

conformer,shape,ΔE (kJ/mol)
1,O1-C2-C3-C4 -1°; O1-C2-O6-C7 -1°; C2-O6-C7-C8 -87°; O6-C7-C8-C9 93°; C10-C11-C12-F13 -30°,0.0
2,O1-C2-C3-C4 -173°; O1-C2-O6-C7 3°; C2-O6-C7-C8 84°; O6-C7-C8-C9 -101°; C10-C11-C12-F13 -31°,0.0
3,O1-C2-C3-C4 -179°; O1-C2-O6-C7 0°; C2-O6-C7-C8 180°; O6-C7-C8-C9 174°; C10-C11-C12-F13 33°,0.9
4,O1-C2-C3-C4 0°; O1-C2-O6-C7 0°; C2-O6-C7-C8 -180°; O6-C7-C8-C9 -90°; C10-C11-C12-F13 31°,3.4

### F[C@H]1CCC[C@H](C#CC[C@H](O[C@@H]2CC[C@@H](Br)CC2)C(F)(F)F)C1

conformer,shape,ΔE (kJ/mol)
1,C8-C9-C10-O11 -70°; C9-C10-O11-C12 143°; C10-O11-C12-C13 -83°; C9-C10-C19-F20 176°,0.0
2,C8-C9-C10-O11 43°; C9-C10-O11-C12 114°; C10-O11-C12-C13 -72°; C9-C10-C19-F20 -176°,10.9
3,C8-C9-C10-O11 -167°; C9-C10-O11-C12 94°; C10-O11-C12-C13 -158°; C9-C10-C19-F20 61°,16.9
4,C8-C9-C10-O11 -166°; C9-C10-O11-C12 93°; C10-O11-C12-C13 -159°; C9-C10-C19-F20 62°,17.0
5,C8-C9-C10-O11 52°; C9-C10-O11-C12 71°; C10-O11-C12-C13 -109°; C9-C10-C19-F20 -52°,18.2

### F[C@H]1CCC[C@H](C#CC[C@@H](O[C@@H]2CC[C@@H](Br)CC2)C(F)(F)F)C1

conformer,shape,ΔE (kJ/mol)
1,C8-C9-C10-O11 72°; C9-C10-O11-C12 -142°; C10-O11-C12-C13 -155°; C9-C10-C19-F20 -56°,0.0
2,C8-C9-C10-O11 70°; C9-C10-O11-C12 -140°; C10-O11-C12-C13 -154°; C9-C10-C19-F20 64°,0.3
3,C8-C9-C10-O11 170°; C9-C10-O11-C12 -137°; C10-O11-C12-C13 -162°; C9-C10-C19-F20 67°,13.5
4,C8-C9-C10-O11 164°; C9-C10-O11-C12 -95°; C10-O11-C12-C13 -69°; C9-C10-C19-F20 -62°,17.1
5,C8-C9-C10-O11 51°; C9-C10-O11-C12 73°; C10-O11-C12-C13 -69°; C9-C10-C19-F20 66°,22.0

### CO/C=C\C(=O)CCF

conformer,shape,ΔE (kJ/mol)
1,C1-O2-C3-C4 176°; C3-C4-C5-O6 174°; C4-C5-C7-C8 -169°; C5-C7-C8-F9 75°,0.0
2,C1-O2-C3-C4 180°; C3-C4-C5-O6 179°; C4-C5-C7-C8 81°; C5-C7-C8-F9 -177°,0.9
3,C1-O2-C3-C4 -16°; C3-C4-C5-O6 -26°; C4-C5-C7-C8 -152°; C5-C7-C8-F9 70°,7.7
4,C1-O2-C3-C4 180°; C3-C4-C5-O6 -4°; C4-C5-C7-C8 92°; C5-C7-C8-F9 -67°,10.3